# Enthalpies of homolysis (computed, isolated molecules, 298.15 K, ±0.5 kcal/mol)

## CC(C)(C)c1ccccc1F

| bond | radicals formed | enthalpy of homolysis (kcal/mol) |
| --- | --- | --- |
| C-C | methyl radical ([CH3]) + C[C](C)c1ccccc1F | 77.8 |
| C-C | tert-butyl radical (C[C](C)C) + Fc1[c]cccc1 | 100.1 |
| C-H | [CH2]C(C)(C)c1ccccc1F + hydrogen atom ([H]) | 102.2 |
| C-H | CC(C)(C)c1[c]cccc1F + hydrogen atom ([H]) | 111.2 |
| C-H | CC(C)(C)c1c[c]ccc1F + hydrogen atom ([H]) | 113.3 |
| C-H | CC(C)(C)c1cc[c]cc1F + hydrogen atom ([H]) | 113.3 |
| C-H | CC(C)(C)c1ccc[c]c1F + hydrogen atom ([H]) | 114.9 |
| C-F | CC(C)(C)c1[c]cccc1 + fluorine atom ([F]) | 124.6 |

## CC(C)(C)c1ccccc1N

| bond | radicals formed | enthalpy of homolysis (kcal/mol) |
| --- | --- | --- |
| C-C | methyl radical ([CH3]) + C[C](C)c1ccccc1N | 75.1 |
| N-H | CC(C)(C)c1ccccc1[NH] + hydrogen atom ([H]) | 87.7 |
| C-C | tert-butyl radical (C[C](C)C) + Nc1[c]cccc1 | 94.6 |
| C-N | CC(C)(C)c1[c]cccc1 + amino radical ([NH2]) | 98.5 |
| C-H | [CH2]C(C)(C)c1ccccc1N + hydrogen atom ([H]) | 98.5 |
| C-H | CC(C)(C)c1[c]cccc1N + hydrogen atom ([H]) | 110.0 |
| C-H | CC(C)(C)c1ccc[c]c1N + hydrogen atom ([H]) | 112.5 |
| C-H | CC(C)(C)c1cc[c]cc1N + hydrogen atom ([H]) | 112.8 |
| C-H | CC(C)(C)c1c[c]ccc1N + hydrogen atom ([H]) | 113.3 |

## CC(C)c1ccccc1Br

| bond | radicals formed | enthalpy of homolysis (kcal/mol) |
| --- | --- | --- |
| C-C | methyl radical ([CH3]) + C[CH]c1ccccc1Br | 76.4 |
| C-Br | CC(C)c1[c]cccc1 + bromine atom ([Br]) | 81.3 |
| C-H | C[C](C)c1ccccc1Br + hydrogen atom ([H]) | 91.6 |
| C-H | [CH2]C(C)c1ccccc1Br + hydrogen atom ([H]) | 101.4 |
| C-C | isopropyl radical (C[CH]C) + Brc1[c]cccc1 | 101.9 |
| C-H | CC(C)c1[c]cccc1Br + hydrogen atom ([H]) | 111.4 |
| C-H | CC(C)c1c[c]ccc1Br + hydrogen atom ([H]) | 113.0 |
| C-H | CC(C)c1cc[c]cc1Br + hydrogen atom ([H]) | 113.1 |
| C-H | CC(C)c1ccc[c]c1Br + hydrogen atom ([H]) | 113.5 |

## CC(C)c1ccccc1C=O

| bond | radicals formed | enthalpy of homolysis (kcal/mol) |
| --- | --- | --- |
| C-C | methyl radical ([CH3]) + C[CH]c1ccccc1C=O | 75.1 |
| C-H | C[C](C)c1ccccc1C=O + hydrogen atom ([H]) | 89.3 |
| C-H | CC(C)c1ccccc1[C]=O + hydrogen atom ([H]) | 89.3 |
| C-C | CC(C)c1[c]cccc1 + formyl radical ([CH]=O) | 96.4 |
| C-C | isopropyl radical (C[CH]C) + O=Cc1[c]cccc1 | 99.4 |
| C-H | [CH2]C(C)c1ccccc1C=O + hydrogen atom ([H]) | 101.2 |
| C-H | CC(C)c1[c]cccc1C=O + hydrogen atom ([H]) | 111.5 |
| C-H | CC(C)c1c[c]ccc1C=O + hydrogen atom ([H]) | 112.4 |
| C-H | CC(C)c1ccc[c]c1C=O + hydrogen atom ([H]) | 112.9 |
| C-H | CC(C)c1cc[c]cc1C=O + hydrogen atom ([H]) | 113.3 |

## CC(C)c1ccccc1CN

| bond | radicals formed | enthalpy of homolysis (kcal/mol) |
| --- | --- | --- |
| C-N | [CH2]c1ccccc1C(C)C + amino radical ([NH2]) | 74.0 |
| C-C | methyl radical ([CH3]) + C[CH]c1ccccc1CN | 76.0 |
| C-H | CC(C)c1ccccc1[CH]N + hydrogen atom ([H]) | 81.0 |
| C-H | C[C](C)c1ccccc1CN + hydrogen atom ([H]) | 90.6 |
| C-C | CC(C)c1[c]cccc1 + [CH2]N | 93.4 |
| C-C | isopropyl radical (C[CH]C) + NCc1[c]cccc1 | 99.4 |
| N-H | CC(C)c1ccccc1C[NH] + hydrogen atom ([H]) | 100.1 |
| C-H | [CH2]C(C)c1ccccc1CN + hydrogen atom ([H]) | 101.2 |
| C-H | CC(C)c1[c]cccc1CN + hydrogen atom ([H]) | 111.5 |
| C-H | CC(C)c1ccc[c]c1CN + hydrogen atom ([H]) | 112.1 |
| C-H | CC(C)c1c[c]ccc1CN + hydrogen atom ([H]) | 112.4 |
| C-H | CC(C)c1cc[c]cc1CN + hydrogen atom ([H]) | 112.8 |

## CC(C)c1ccccc1F

| bond | radicals formed | enthalpy of homolysis (kcal/mol) |
| --- | --- | --- |
| C-C | methyl radical ([CH3]) + C[CH]c1ccccc1F | 76.2 |
| C-H | C[C](C)c1ccccc1F + hydrogen atom ([H]) | 89.0 |
| C-H | [CH2]C(C)c1ccccc1F + hydrogen atom ([H]) | 101.3 |
| C-C | isopropyl radical (C[CH]C) + Fc1[c]cccc1 | 102.8 |
| C-H | CC(C)c1[c]cccc1F + hydrogen atom ([H]) | 112.1 |
| C-H | CC(C)c1cc[c]cc1F + hydrogen atom ([H]) | 113.1 |
| C-H | CC(C)c1c[c]ccc1F + hydrogen atom ([H]) | 113.3 |
| C-H | CC(C)c1ccc[c]c1F + hydrogen atom ([H]) | 114.8 |
| C-F | CC(C)c1[c]cccc1 + fluorine atom ([F]) | 125.6 |

## CC(C)c1ccccc1N(C)C

| bond | radicals formed | enthalpy of homolysis (kcal/mol) |
| --- | --- | --- |
| C-N | C[N]c1ccccc1C(C)C + methyl radical ([CH3]) | 67.1 |
| C-C | methyl radical ([CH3]) + C[CH]c1ccccc1N(C)C | 75.3 |
| C-H | C[C](C)c1ccccc1N(C)C + hydrogen atom ([H]) | 88.6 |
| C-N | CC(C)c1[c]cccc1 + C[N]C | 91.3 |
| C-H | [CH2]N(C)c1ccccc1C(C)C + hydrogen atom ([H]) | 91.5 |
| C-C | isopropyl radical (C[CH]C) + CN(C)c1[c]cccc1 | 96.9 |
| C-H | [CH2]C(C)c1ccccc1N(C)C + hydrogen atom ([H]) | 101.2 |
| C-H | CC(C)c1[c]cccc1N(C)C + hydrogen atom ([H]) | 111.4 |
| C-H | CC(C)c1ccc[c]c1N(C)C + hydrogen atom ([H]) | 111.6 |
| C-H | CC(C)c1cc[c]cc1N(C)C + hydrogen atom ([H]) | 112.3 |
| C-H | CC(C)c1c[c]ccc1N(C)C + hydrogen atom ([H]) | 112.9 |

## CC(C)c1ccccc1O

| bond | radicals formed | enthalpy of homolysis (kcal/mol) |
| --- | --- | --- |
| C-C | methyl radical ([CH3]) + C[CH]c1ccccc1O | 75.6 |
| O-H | CC(C)c1ccccc1[O] + hydrogen atom ([H]) | 85.0 |
| C-H | C[C](C)c1ccccc1O + hydrogen atom ([H]) | 89.5 |
| C-H | [CH2]C(C)c1ccccc1O + hydrogen atom ([H]) | 99.9 |
| C-C | isopropyl radical (C[CH]C) + Oc1[c]cccc1 | 100.5 |
| C-O | CC(C)c1[c]cccc1 + hydroxyl radical ([OH]) | 110.0 |
| C-H | CC(C)c1[c]cccc1O + hydrogen atom ([H]) | 111.9 |
| C-H | CC(C)c1ccc[c]c1O + hydrogen atom ([H]) | 112.4 |
| C-H | CC(C)c1cc[c]cc1O + hydrogen atom ([H]) | 112.9 |
| C-H | CC(C)c1c[c]ccc1O + hydrogen atom ([H]) | 113.4 |